Calculated reaction enthalpies from bond strengths (gas phase, 298.15 K, bond dissociation enthalpies in kcal/mol, ±0.6 kcal/mol)

CC(=O)CC(=O)N=CCC(=O)O + ClCl → O=C(O)CCl + CC(=O)CC(=O)N=CCl
Broken: C-C in CC(=O)CC(=O)N=CCC(=O)O 89.4, Cl-Cl in ClCl 57.8
Formed: C-Cl in O=C(O)CCl 75.9, C-Cl in CC(=O)CC(=O)N=CCl 87.6
ΔH = 147.2 - 163.5 = -16.3 kcal/mol